Electron affinities of radicals, computed (isolated molecules, 298.15 K, ±0.4 kcal/mol):

{"radical": "[NH]NC1CCCO1", "anion": "[NH-]NC1CCCO1", "electron_affinity_kcal_per_mol": 4.8}